## Conformers of CNC(=O)N(C(=O)n1cncn1)c1cc(CCNN)ncn1, calculated (gas phase, atoms numbered as in the SMILES, hydrogens last, ±0.1 kcal/mol)

{"conformer": "1", "shape": "C1-N2-C3-O4 2°; N2-C3-N5-C6 2°; C3-N5-C6-O7 17°; N5-C6-N8-C9 -161°; C3-N5-C13-C14 57°; hydrogen bond N2-H···O7 1.87 Å", "energy_above_the_lowest_kcal_per_mol": 0.00}
{"conformer": "2", "shape": "C1-N2-C3-O4 -1°; N2-C3-N5-C6 174°; C3-N5-C6-O7 114°; N5-C6-N8-C9 170°; C3-N5-C13-C14 178°; hydrogen bond N2-H···N22 1.90 Å", "energy_above_the_lowest_kcal_per_mol": 0.36}
{"conformer": "3", "shape": "C1-N2-C3-O4 -4°; N2-C3-N5-C6 -177°; C3-N5-C6-O7 -98°; N5-C6-N8-C9 167°; C3-N5-C13-C14 -166°; hydrogen bond N2-H···N22 1.91 Å", "energy_above_the_lowest_kcal_per_mol": 0.76}
{"conformer": "4", "shape": "C1-N2-C3-O4 4°; N2-C3-N5-C6 179°; C3-N5-C6-O7 94°; N5-C6-N8-C9 -166°; C3-N5-C13-C14 164°; hydrogen bond N2-H···N22 1.91 Å", "energy_above_the_lowest_kcal_per_mol": 1.33}
{"conformer": "5", "shape": "C1-N2-C3-O4 -4°; N2-C3-N5-C6 169°; C3-N5-C6-O7 120°; N5-C6-N8-C9 167°; C3-N5-C13-C14 -176°; hydrogen bond N2-H···N22 1.88 Å", "energy_above_the_lowest_kcal_per_mol": 1.46}